## Snake of single atoms of O and P, P4O7, calculated

Start (Å):
O (-0.02, 0.06, 0.14); O (0.89, 1.60, 0.02); O (2.34, 2.46, -0.05); O (4.55, -0.24, 0.01); P (5.46, -1.58, 0.06); O (6.97, -2.26, 0.00); P (8.18, -0.96, 0.02); P (9.13, 0.57, -0.04); O (10.26, 2.02, -0.07); P (11.60, 2.14, 0.06); O (12.84, 0.86, -0.08)

Relaxed: P4O4 and O3
Energy released: 293 kcal/mol, ±2%